# Reaction enthalpies from bond strengths (calculated, gas phase, 298.15 K, bond dissociation enthalpies in kcal/mol, from a machine-learned potential, ±0.5 kcal/mol)

O=CCCBr + N (ammonia) -> NBr + CCC=O (propanal): ΔH 23.5 kcal/mol
  broken: Br-C in O=CCCBr 70.1, N-H in N (ammonia) 107.2
  formed: Br-N in NBr 52.1, C-H in CCC=O (propanal) 101.7

O=CCCC(F)(F)F + Br (hydrogen bromide) -> FC(F)(F)CBr + CC=O (acetaldehyde): ΔH 9.3 kcal/mol
  broken: C-C in O=CCCC(F)(F)F 86.3, Br-H in Br (hydrogen bromide) 87.2
  formed: C-Br in FC(F)(F)CBr 68.9, C-H in CC=O (acetaldehyde) 95.3

O=CCCCCl + N (ammonia) -> NCCCl + CC=O (acetaldehyde): ΔH 9.0 kcal/mol
  broken: C-C in O=CCCCCl 83.3, N-H in N (ammonia) 107.2
  formed: C-N in NCCCl 86.2, C-H in CC=O (acetaldehyde) 95.3

C#CCC(C)CC=O + O (water) -> O=CO (formic acid) + C#CCC(C)C: ΔH -8.0 kcal/mol
  broken: C-C in C#CCC(C)CC=O 84.5, O-H in O (water) 118.6
  formed: C-O in O=CO (formic acid) 109.2, C-H in C#CCC(C)C 101.9